Bond lengths and angles (calculated, isolated molecules, atoms numbered as in the SMILES, hydrogens last):

CC(=O)N[C@H]1CC[C@H]2CCC[C@H]21

bond	length (Å)
C1-C2	1.509
C2=O3	1.220
C2-N4	1.356
N4-C5	1.447
C5-C6	1.524
C6-C7	1.527
C7-C8	1.537
C8-C9	1.537
C9-C10	1.526
C10-C11	1.527
C11-C12	1.534
C12-C5	1.541
C12-C8	1.561
C1-H13	1.088
C1-H14	1.087
C1-H15	1.088
N4-H16	1.003
C5-H17	1.092
C6-H18	1.095
C6-H19	1.089
C7-H20	1.090
C7-H21	1.091
C8-H22	1.089
C9-H23	1.094
C9-H24	1.089
C10-H25	1.089
C10-H26	1.092
C11-H27	1.089
C11-H28	1.094
C12-H29	1.088

angle	value (degrees)
C1-C2-O3	122.1
C1-C2-N4	116.0
O3-C2-N4	121.9
C2-N4-C5	121.5
N4-C5-C6	112.4
N4-C5-C12	115.4
C6-C5-C12	104.2
C5-C6-C7	102.2
C6-C7-C8	104.1
C7-C8-C9	114.2
C7-C8-C12	105.8
C9-C8-C12	105.2
C8-C9-C10	104.3
C9-C10-C11	102.1

CC(=O)N[C@H]1CC[C@@H]2CCC[C@H]21

bond	length (Å)
C1-C2	1.510
C2=O3	1.219
C2-N4	1.358
N4-C5	1.453
C5-C6	1.556
C6-C7	1.556
C7-C8	1.519
C8-C9	1.519
C9-C10	1.558
C10-C11	1.558
C11-C12	1.517
C12-C5	1.527
C12-C8	1.519
C1-H13	1.089
C1-H14	1.088
C1-H15	1.086
N4-H16	1.003
C5-H17	1.087
C6-H18	1.091
C6-H19	1.088
C7-H20	1.089
C7-H21	1.092
C8-H22	1.099
C9-H23	1.092
C9-H24	1.089
C10-H25	1.089
C10-H26	1.089
C11-H27	1.091
C11-H28	1.087
C12-H29	1.098

angle	value (degrees)
C1-C2-O3	122.1
C1-C2-N4	115.6
O3-C2-N4	122.3
C2-N4-C5	121.8
N4-C5-C6	110.4
N4-C5-C12	112.7
C6-C5-C12	102.2
C5-C6-C7	107.3
C6-C7-C8	102.8
C7-C8-C9	125.7
C7-C8-C12	102.4
C9-C8-C12	102.5
C8-C9-C10	102.9
C9-C10-C11	106.9

CC(=O)NC1CC[C@H]2CCC[C@@H]2CC1

bond	length (Å)
C1-C2	1.510
C2=O3	1.221
C2-N4	1.356
N4-C5	1.457
C5-C6	1.529
C6-C7	1.526
C7-C8	1.521
C8-C9	1.528
C9-C10	1.525
C10-C11	1.534
C11-C12	1.550
C12-C13	1.526
C13-C14	1.532
C14-C5	1.535
C12-C8	1.542
C1-H15	1.088
C1-H16	1.088
C1-H17	1.087
N4-H18	1.004
C5-H19	1.092
C6-H20	1.096
C6-H21	1.093
C7-H22	1.093
C7-H23	1.095
C8-H24	1.097
C9-H25	1.095
C9-H26	1.090
C10-H27	1.092
C10-H28	1.089
C11-H29	1.090
C11-H30	1.090
C12-H31	1.094
C13-H32	1.092
C13-H33	1.094
C14-H34	1.089
C14-H35	1.094

angle	value (degrees)
C1-C2-O3	121.9
C1-C2-N4	116.0
O3-C2-N4	122.1
C2-N4-C5	121.7
N4-C5-C6	107.2
N4-C5-C14	110.2
C6-C5-C14	112.9
C5-C6-C7	116.2
C6-C7-C8	115.5
C7-C8-C9	113.8
C7-C8-C12	112.8
C9-C8-C12	104.0
C8-C9-C10	103.0
C9-C10-C11	103.2